Conformers (computed, gas phase, atoms numbered as in the SMILES, hydrogens last, from a machine-learned potential, ±0.1 kcal/mol)

**CN(c1csnn1)[C@@H]1CC[C@H]2CCCC[C@H]21**

conformer,shape,ΔE (kcal/mol)
1,C1-N2-C3-C4 -7°; C1-N2-C8-C9 68°,0.00
2,C1-N2-C3-C4 9°; C1-N2-C8-C9 53°,0.21
3,C1-N2-C3-C4 8°; C1-N2-C8-C9 52°,0.30
4,C1-N2-C3-C4 8°; C1-N2-C8-C9 50°,0.33
5,C1-N2-C3-C4 -177°; C1-N2-C8-C9 47°,1.60

**CN(c1n[nH]c(OC(F)(F)F)n1)C(Br)Br**

conformer,shape,ΔE (kcal/mol)
1,C1-N2-C3-N4 8°; N5-C6-O7-C8 -177°; C6-O7-C8-F9 179°; C1-N2-C13-Br14 59°,0.00
2,C1-N2-C3-N4 -164°; N5-C6-O7-C8 177°; C6-O7-C8-F9 -61°; C1-N2-C13-Br14 60°,0.76
3,C1-N2-C3-N4 -9°; N5-C6-O7-C8 -51°; C6-O7-C8-F9 -176°; C1-N2-C13-Br14 -59°,1.43
4,C1-N2-C3-N4 -162°; N5-C6-O7-C8 -56°; C6-O7-C8-F9 67°; C1-N2-C13-Br14 60°,2.12
5,C1-N2-C3-N4 14°; N5-C6-O7-C8 -176°; C6-O7-C8-F9 60°; C1-N2-C13-Br14 87°,4.41

**CN(c1n[nH]nc1F)c1cnnc2ccccc12**

conformer,shape,ΔE (kcal/mol)
1,C1-N2-C3-N4 -3°; C1-N2-C9-C10 110°,0.00
2,C1-N2-C3-N4 0°; C1-N2-C9-C10 85°,1.57
3,C1-N2-C3-N4 175°; C1-N2-C9-C10 109°,2.45

**CN(c1nc(F)ns1)[C@@]12CC[C@H]1CSS2**

conformer,shape,ΔE (kcal/mol)
1,C1-N2-C3-N4 -173°; C1-N2-C9-C10 -120°,0.00
2,C1-N2-C3-N4 9°; C1-N2-C9-C10 -118°,0.29
3,C1-N2-C3-N4 -173°; C1-N2-C9-C10 84°,1.25